**Electron affinities of radicals (computed, isolated molecules, 298.15 K, from a machine-learned potential, ±0.5 kcal/mol)**

| radical | anion | electron affinity (kcal/mol) |
| --- | --- | --- |
| [O]CCc1cc2c(cc1C(F)F)CCCC2 | [O-]CCc1cc2c(cc1C(F)F)CCCC2 | 53.1 |
| [CH2]C(=O)c1cncc(Cl)c1 | [CH2-]C(=O)c1cncc(Cl)c1 | 57.4 |
| NC(=O)CC(O)[CH]C(=O)O | NC(=O)CC(O)[CH-]C(=O)O | 57.7 |
| NC(=O)[CH]C(O)CC(=O)O | NC(=O)[CH-]C(O)CC(=O)O | 59.5 |
| [NH]C(=O)CC(O)CC(=O)O | [NH-]C(=O)CC(O)CC(=O)O | 90.6 |
| NC(=O)CC(O)CC([O])=O | NC(=O)CC(O)CC(=O)[O-] | 100.1 |